# Geometry and vibrations, calculated (isolated molecules, Å, at the energy minimum)

## C[C@H]1CO[C@H](N[N+](=O)[O-])C1, C5H10N2O3

Frequencies (harmonic, cm-1): 64, 81, 101, 154, 224, 232, 284, 338, 396, 432, 569, 591, 639, 761, 787, 800, 878, 892, 948, 953, 958, 994, 1051, 1062, 1131, 1142, 1168, 1182, 1211, 1271, 1306, 1318, 1351, 1354, 1366, 1403, 1421, 1422, 1430, 1491, 1506, 1510, 1532, 1644, 3027, 3036, 3050, 3060, 3084, 3109, 3114, 3120, 3144, 3570
Zero-point energy: 435 kJ/mol
Entropy at 298.15 K (vibrations below 60 cm^-1 counted as 60): 404.1 J/(mol K)
Rotational constants (GHz): 3.066, 0.748, 0.678

20
C[C@H]1CO[C@H](N[N+](=O)[O-])C1
O 1.275 0.465 -1.005
H 0.129 -1.471 0.621
N 1.200 1.097 1.193
H -1.516 0.671 -0.779
H -1.954 -1.652 -1.611
N 0.950 2.134 2.065
C -0.837 0.339 0.009
C -1.446 -2.038 -0.727
H -1.037 -3.017 -0.972
O -0.152 2.655 1.995
H -2.190 -2.175 0.057
H 2.200 1.009 1.072
H 0.253 -0.751 -2.326
C 0.702 -0.813 -1.331
H 0.314 2.168 -0.384
C 0.453 1.131 -0.079
C -0.359 -1.082 -0.275
H -1.324 0.467 0.971
H 1.504 -1.548 -1.349
O 1.835 2.411 2.855

## C[C@H]1CO[C@@H](N[N+](=O)[O-])C1, C5H10N2O3

Frequencies (harmonic, cm-1): 32, 70, 90, 167, 212, 227, 272, 356, 428, 466, 555, 600, 640, 698, 780, 804, 878, 882, 929, 952, 972, 1014, 1030, 1078, 1116, 1140, 1180, 1188, 1227, 1276, 1288, 1332, 1352, 1364, 1375, 1387, 1414, 1422, 1461, 1497, 1505, 1510, 1530, 1675, 2990, 3035, 3036, 3053, 3109, 3119, 3120, 3127, 3143, 3557
Zero-point energy: 435 kJ/mol
Entropy at 298.15 K (vibrations below 60 cm^-1 counted as 60): 405.9 J/(mol K)
Rotational constants (GHz): 3.751, 0.675, 0.658

20
C[C@H]1CO[C@@H](N[N+](=O)[O-])C1
C -0.496 -0.779 0.457
H -1.247 -1.557 0.563
H -1.222 1.880 2.613
O 0.093 0.815 -1.194
N 1.587 -1.321 -2.579
C -0.078 -0.582 -1.001
H 1.932 -1.060 -0.687
H -1.982 0.770 0.506
H -0.384 2.482 -0.121
C -0.919 0.861 2.374
H 0.093 0.712 2.754
C -0.021 1.474 0.065
H -1.582 0.182 2.908
C -0.969 0.609 0.879
O 2.792 -1.419 -2.722
H 0.956 1.537 0.558
H 0.372 -1.066 1.057
O 0.750 -1.283 -3.456
H -0.814 -0.932 -1.718
N 1.138 -1.324 -1.255

## C[C@H]1CO[C@H](OP(=O)(O)O)C1, C5H11O5P

Frequencies (harmonic, cm-1): 41, 60, 92, 127, 173, 234, 256, 269, 285, 333, 359, 424, 433, 463, 500, 520, 583, 604, 756, 822, 876, 898, 926, 944, 952, 961, 975, 989, 1027, 1069, 1108, 1128, 1160, 1165, 1184, 1211, 1272, 1314, 1332, 1341, 1369, 1383, 1403, 1420, 1422, 1486, 1505, 1510, 1532, 3036, 3043, 3057, 3069, 3108, 3114, 3119, 3120, 3144, 3686, 3858
Zero-point energy: 464 kJ/mol
Entropy at 298.15 K (vibrations below 60 cm^-1 counted as 60): 442.5 J/(mol K)
Rotational constants (GHz): 2.326, 0.548, 0.535

22
C[C@H]1CO[C@H](OP(=O)(O)O)C1
P 2.698 -0.648 0.793
H 4.160 0.389 1.897
C -1.414 0.570 0.000
H -2.799 2.207 -0.254
H 0.063 1.970 -0.852
O 1.985 -1.899 1.423
C 0.723 -0.086 -0.754
H 1.399 -0.296 -1.580
H -3.110 0.826 -1.308
H -3.533 0.749 0.403
H -0.700 0.871 -2.020
C -0.329 0.968 -0.998
H 1.199 -2.113 0.896
H -1.560 -1.442 0.869
H -2.000 -1.341 -0.849
C -2.794 1.120 -0.307
O 3.273 0.064 2.071
O 1.496 0.315 0.379
O 3.658 -0.891 -0.273
H -1.098 0.889 0.995
O 0.018 -1.273 -0.456
C -1.336 -0.950 -0.076

## C[C@H]1CO[C@H](P(=O)(O)O)C1, C5H11O4P

Frequencies (harmonic, cm-1): 48, 73, 124, 180, 207, 230, 245, 258, 307, 341, 390, 423, 443, 453, 502, 584, 722, 731, 873, 884, 898, 930, 951, 954, 970, 1038, 1042, 1072, 1088, 1108, 1138, 1179, 1206, 1268, 1284, 1310, 1316, 1330, 1351, 1371, 1416, 1422, 1492, 1505, 1510, 1528, 3010, 3033, 3047, 3067, 3072, 3107, 3113, 3118, 3121, 3770, 3848
Zero-point energy: 449 kJ/mol
Entropy at 298.15 K (vibrations below 60 cm^-1 counted as 60): 426.1 J/(mol K)
Rotational constants (GHz): 2.313, 0.783, 0.711

21
C[C@H]1CO[C@H](P(=O)(O)O)C1
O -0.312 0.344 -1.510
C 0.261 -0.798 -0.837
C -0.059 1.519 -0.730
H 1.909 2.271 1.105
O -1.869 -1.575 0.746
P -1.150 -1.885 -0.488
C 0.188 1.036 0.688
H 0.382 2.958 1.662
O -0.572 -3.362 -0.538
H 0.887 -0.962 1.254
C 0.944 -0.265 0.419
H -0.771 0.784 1.142
H -0.922 2.175 -0.828
C 0.942 2.030 1.550
H 0.949 -1.301 -1.517
O -1.960 -1.822 -1.844
H -0.818 -3.838 0.260
H 1.995 -0.052 0.211
H 0.826 2.029 -1.124
H 1.118 1.626 2.545
H -1.970 -0.912 -2.167

## C[C@H]1CO[C@@H](c2ccccc2)C1, C11H14O

Frequencies (harmonic, cm-1): 25, 40, 92, 161, 209, 227, 264, 313, 362, 410, 425, 523, 558, 610, 626, 666, 711, 767, 827, 861, 883, 907, 933, 938, 959, 967, 989, 1005, 1018, 1023, 1048, 1088, 1098, 1142, 1153, 1172, 1178, 1193, 1202, 1244, 1271, 1273, 1317, 1337, 1347, 1353, 1365, 1395, 1412, 1419, 1486, 1492, 1504, 1508, 1531, 1533, 1634, 1655, 2994, 3000, 3032, 3033, 3043, 3089, 3107, 3113, 3115, 3165, 3181, 3191, 3202, 3209
Zero-point energy: 593 kJ/mol
Entropy at 298.15 K (vibrations below 60 cm^-1 counted as 60): 426.5 J/(mol K)
Rotational constants (GHz): 2.444, 0.501, 0.473

26
C[C@H]1CO[C@@H](c2ccccc2)C1
H -3.123 2.776 -1.553
H 1.160 -0.437 2.645
C -0.578 1.201 0.268
C 1.204 -1.571 -0.543
H 4.276 -2.501 0.554
C 2.479 -2.126 -0.561
C -1.974 1.440 -0.294
H 2.839 -2.613 -1.457
H -1.417 2.651 -1.986
H -1.904 3.583 -0.571
H -1.058 -0.404 1.628
H -3.232 -0.141 -1.155
H 0.171 1.366 -0.511
C -2.115 2.684 -1.149
C -2.184 0.140 -1.057
H -0.330 1.828 1.122
H -1.748 0.218 -2.060
C -0.623 -0.283 0.630
C 2.811 -1.451 1.722
C 0.725 -0.951 0.608
C 1.534 -0.903 1.741
C 3.287 -2.065 0.569
H 0.564 -1.633 -1.411
O -1.508 -0.877 -0.322
H 3.429 -1.408 2.608
H -2.685 1.477 0.536

## CC[C@H]1C[C@H](C(=O)O)CO1, C7H12O3

Frequencies (harmonic, cm-1): 26, 36, 110, 152, 172, 225, 266, 284, 342, 449, 486, 577, 612, 656, 668, 758, 776, 836, 870, 944, 956, 990, 1008, 1064, 1079, 1101, 1120, 1152, 1165, 1180, 1229, 1250, 1291, 1300, 1308, 1315, 1351, 1365, 1395, 1418, 1424, 1434, 1482, 1490, 1506, 1516, 1520, 1817, 2971, 2998, 3036, 3042, 3071, 3079, 3104, 3114, 3132, 3136, 3138, 3767
Zero-point energy: 497 kJ/mol
Entropy at 298.15 K (vibrations below 60 cm^-1 counted as 60): 415.0 J/(mol K)
Rotational constants (GHz): 3.379, 0.695, 0.637

22
CC[C@H]1C[C@H](C(=O)O)CO1
C -1.580 -0.337 -0.314
C -0.972 -2.387 0.977
H 0.551 2.598 -2.022
H 1.011 2.372 0.424
H 1.157 -0.975 1.298
H -1.647 -0.587 1.848
O -0.004 -3.076 0.789
H 1.925 1.559 -2.389
C 0.381 -0.241 1.098
H 0.400 0.522 1.875
H 0.918 -0.315 -0.991
H 2.409 1.365 0.078
O -0.786 0.782 -0.634
C -1.007 -0.886 1.022
O -2.211 -2.905 1.125
H -1.496 -1.097 -1.100
C 0.545 0.423 -0.267
H -2.616 -0.020 -0.238
H -2.118 -3.862 1.037
C 1.529 2.276 -1.670
H 2.192 3.140 -1.659
C 1.421 1.652 -0.287